**Proton affinities, computed (isolated molecules, 298.15 K, ±0.5 kcal/mol)**

N#CCNC(=O)NCF

ion formed: atom; proton affinity (kcal/mol)
- N#CCNC(=[OH+])NCF: O; 201.5

NCCNC(=O)NCF

- [NH3+]CCNC(=O)NCF: N; 231.9

NCCNC(=O)NCN

- NCNC(=O)NCC[NH3+]: N; 240.9
- NCCNC(=O)NC[NH3+]: N; 233.7
- NCCNC(=[OH+])NCN: O; 233.0

NCCNC(=O)NCO

- [NH3+]CCNC(=O)NCO: N; 234.4

NCCNC(=O)NCS

- [NH3+]CCNC(=O)NCS: N; 235.1
- NCCNC(=[OH+])NCS: O; 226.8

NCNC(=O)NCC=O

- NCNC(=[OH+])NCC=O: O; 226.4
- [NH3+]CNC(=O)NCC=O: N; 226.3

NCNC(=O)NCS

- NCNC(=[OH+])NCS: O; 224.6
- [NH3+]CNC(=O)NCS: N; 224.3

O=C(NCF)NCS

- [OH+]=C(NCF)NCS: O; 210.9

O=C(NCS)NCBr

- [OH+]=C(NCS)NCBr: O; 210.4

O=C(NCS)NCCl

- [OH+]=C(NCS)NCCl: O; 211.5

O=C(NCS)NCS

- [OH+]=C(NCS)NCS: O; 211.7

C#CCNCBr

- C#CC[NH2+]CBr: N; 207.0